Electron affinities of radicals (computed, gas phase, 298.15 K, ±0.5 kcal/mol)

radical,anion,electron affinity (kcal/mol)
CC(C)CN=C[CH]C#N,CC(C)CN=C[CH-]C#N,55.2